## Computed bond lengths and angles (isolated molecules, atoms numbered as in the SMILES, hydrogens last)

### COC(=O)[C@H]1CCC(=O)[C@H](S(C)(=O)=O)C1

bond: length (Å)
- C1-O2: 1.433
- O2-C3: 1.341
- C3=O4: 1.205
- C3-C5: 1.509
- C5-C6: 1.532
- C6-C7: 1.528
- C7-C8: 1.505
- C8=O9: 1.212
- C8-C10: 1.526
- C10-S11: 1.802
- S11-C12: 1.763
- S11=O13: 1.433
- S11=O14: 1.437
- C10-C15: 1.531
- C15-C5: 1.523
- C1-H16: 1.083
- C1-H17: 1.086
- C1-H18: 1.087
- C5-H19: 1.092
- C6-H20: 1.094
- C6-H21: 1.089
- C7-H22: 1.088
- C7-H23: 1.093
- C10-H24: 1.090
- C12-H25: 1.086
- C12-H26: 1.088
- C12-H27: 1.086
- C15-H28: 1.089
- C15-H29: 1.091

angle: value (degrees)
- C1-O2-C3: 114.6
- O2-C3-O4: 123.6
- O2-C3-C5: 111.0
- O4-C3-C5: 125.4
- C3-C5-C6: 109.5
- C3-C5-C15: 110.0
- C6-C5-C15: 110.2
- C5-C6-C7: 110.9
- C6-C7-C8: 113.2
- C7-C8-O9: 123.0
- C7-C8-C10: 117.2
- O9-C8-C10: 119.8
- C8-C10-S11: 109.3
- C8-C10-C15: 114.1

### COC(=O)[C@H]1CCC(=O)[C@@H](S(C)(=O)=O)C1

bond: length (Å)
- C1-O2: 1.434
- O2-C3: 1.340
- C3=O4: 1.204
- C3-C5: 1.511
- C5-C6: 1.521
- C6-C7: 1.528
- C7-C8: 1.509
- C8=O9: 1.209
- C8-C10: 1.525
- C10-S11: 1.798
- S11-C12: 1.762
- S11=O13: 1.436
- S11=O14: 1.431
- C10-C15: 1.535
- C15-C5: 1.532
- C1-H16: 1.083
- C1-H17: 1.086
- C1-H18: 1.087
- C5-H19: 1.094
- C6-H20: 1.091
- C6-H21: 1.089
- C7-H22: 1.095
- C7-H23: 1.087
- C10-H24: 1.095
- C12-H25: 1.084
- C12-H26: 1.087
- C12-H27: 1.088
- C15-H28: 1.088
- C15-H29: 1.092

angle: value (degrees)
- C1-O2-C3: 114.5
- O2-C3-O4: 123.8
- O2-C3-C5: 111.0
- O4-C3-C5: 125.2
- C3-C5-C6: 111.1
- C3-C5-C15: 109.2
- C6-C5-C15: 110.6
- C5-C6-C7: 110.6
- C6-C7-C8: 112.1
- C7-C8-O9: 122.7
- C7-C8-C10: 114.1
- O9-C8-C10: 123.2
- C8-C10-S11: 115.1
- C8-C10-C15: 111.8

### O=[N+]([O-])c1ccc([SiH2]CC(F)(F)F)cc1

bond: length (Å)
- O1=N2: 1.222
- N2-O3: 1.222
- N2-C4: 1.471
- C4:C5: 1.386
- C5:C6: 1.388
- C6:C7: 1.401
- C7-Si8: 1.864
- Si8-C9: 1.888
- C9-C10: 1.499
- C10-F11: 1.340
- C10-F12: 1.339
- C10-F13: 1.344
- C7:C14: 1.400
- C14:C15: 1.389
- C15:C4: 1.385
- C5-H16: 1.079
- C6-H17: 1.082
- Si8-H18: 1.473
- Si8-H19: 1.475
- C9-H20: 1.090
- C9-H21: 1.091
- C14-H22: 1.082
- C15-H23: 1.078

angle: value (degrees)
- O1-N2-O3: 124.9
- O1-N2-C4: 117.5
- O3-N2-C4: 117.5
- N2-C4-C5: 118.7
- N2-C4-C15: 118.7
- C5-C4-C15: 122.6
- C4-C5-C6: 118.3
- C5-C6-C7: 121.2
- C6-C7-Si8: 120.9
- C6-C7-C14: 118.5
- Si8-C7-C14: 120.6
- C7-Si8-C9: 112.1
- Si8-C9-C10: 115.8
- C9-C10-F11: 111.9

### C[C@H](c1ccncc1)[C@]12CCCC[C@H]1NCCNC2

bond: length (Å)
- C1-C2: 1.531
- C2-C3: 1.514
- C3:C4: 1.393
- C4:C5: 1.389
- C5:N6: 1.335
- N6:C7: 1.335
- C7:C8: 1.388
- C2-C9: 1.566
- C9-C10: 1.537
- C10-C11: 1.524
- C11-C12: 1.524
- C12-C13: 1.526
- C13-C14: 1.531
- C14-N15: 1.472
- N15-C16: 1.460
- C16-C17: 1.516
- C17-N18: 1.457
- N18-C19: 1.460
- C8:C3: 1.394
- C14-C9: 1.548
- C19-C9: 1.542
- C1-H20: 1.088
- C1-H21: 1.090
- C1-H22: 1.089
- C2-H23: 1.091
- C4-H24: 1.082
- C5-H25: 1.083
- C7-H26: 1.083
- C8-H27: 1.081
- C10-H28: 1.093
- C10-H29: 1.091
- C11-H30: 1.091
- C11-H31: 1.094
- C12-H32: 1.091
- C12-H33: 1.093
- C13-H34: 1.093
- C13-H35: 1.092
- C14-H36: 1.094
- N15-H37: 1.011
- C16-H38: 1.099
- C16-H39: 1.091
- C17-H40: 1.100
- C17-H41: 1.091
- N18-H42: 1.008
- C19-H43: 1.091
- C19-H44: 1.097

angle: value (degrees)
- C1-C2-C3: 110.8
- C1-C2-C9: 113.1
- C3-C2-C9: 113.2
- C2-C3-C4: 121.0
- C2-C3-C8: 122.8
- C4-C3-C8: 116.2
- C3-C4-C5: 119.9
- C4-C5-N6: 123.9
- C5-N6-C7: 116.1
- N6-C7-C8: 124.1
- C7-C8-C3: 119.7
- C2-C9-C10: 110.8
- C2-C9-C14: 110.0
- C2-C9-C19: 110.8

### C[C@H](c1ccncc1)[C@]12CCCC[C@@H]1NCCNC2

bond: length (Å)
- C1-C2: 1.534
- C2-C3: 1.517
- C3:C4: 1.394
- C4:C5: 1.390
- C5:N6: 1.335
- N6:C7: 1.336
- C7:C8: 1.387
- C2-C9: 1.564
- C9-C10: 1.541
- C10-C11: 1.527
- C11-C12: 1.527
- C12-C13: 1.528
- C13-C14: 1.524
- C14-N15: 1.462
- N15-C16: 1.456
- C16-C17: 1.519
- C17-N18: 1.464
- N18-C19: 1.464
- C8:C3: 1.394
- C14-C9: 1.543
- C19-C9: 1.544
- C1-H20: 1.089
- C1-H21: 1.088
- C1-H22: 1.090
- C2-H23: 1.091
- C4-H24: 1.080
- C5-H25: 1.083
- C7-H26: 1.083
- C8-H27: 1.081
- C10-H28: 1.091
- C10-H29: 1.095
- C11-H30: 1.091
- C11-H31: 1.093
- C12-H32: 1.091
- C12-H33: 1.094
- C13-H34: 1.091
- C13-H35: 1.093
- C14-H36: 1.097
- N15-H37: 1.010
- C16-H38: 1.100
- C16-H39: 1.091
- C17-H40: 1.099
- C17-H41: 1.091
- N18-H42: 1.009
- C19-H43: 1.092
- C19-H44: 1.093

angle: value (degrees)
- C1-C2-C3: 109.8
- C1-C2-C9: 112.1
- C3-C2-C9: 116.0
- C2-C3-C4: 123.3
- C2-C3-C8: 120.8
- C4-C3-C8: 115.8
- C3-C4-C5: 119.9
- C4-C5-N6: 124.2
- C5-N6-C7: 115.9
- N6-C7-C8: 123.9
- C7-C8-C3: 120.2
- C2-C9-C10: 109.9
- C2-C9-C14: 113.6
- C2-C9-C19: 110.2

### C[C@H](c1ccncc1)[C@@]12CCCC[C@H]1NCCNC2

bond: length (Å)
- C1-C2: 1.531
- C2-C3: 1.517
- C3:C4: 1.395
- C4:C5: 1.389
- C5:N6: 1.335
- N6:C7: 1.335
- C7:C8: 1.389
- C2-C9: 1.564
- C9-C10: 1.540
- C10-C11: 1.530
- C11-C12: 1.528
- C12-C13: 1.529
- C13-C14: 1.523
- C14-N15: 1.466
- N15-C16: 1.459
- C16-C17: 1.518
- C17-N18: 1.461
- N18-C19: 1.463
- C8:C3: 1.395
- C14-C9: 1.545
- C19-C9: 1.540
- C1-H20: 1.091
- C1-H21: 1.086
- C1-H22: 1.088
- C2-H23: 1.091
- C4-H24: 1.082
- C5-H25: 1.083
- C7-H26: 1.083
- C8-H27: 1.080
- C10-H28: 1.091
- C10-H29: 1.094
- C11-H30: 1.092
- C11-H31: 1.091
- C12-H32: 1.093
- C12-H33: 1.091
- C13-H34: 1.093
- C13-H35: 1.093
- C14-H36: 1.098
- N15-H37: 1.011
- C16-H38: 1.091
- C16-H39: 1.100
- C17-H40: 1.099
- C17-H41: 1.091
- N18-H42: 1.009
- C19-H43: 1.091
- C19-H44: 1.096

angle: value (degrees)
- C1-C2-C3: 110.6
- C1-C2-C9: 115.4
- C3-C2-C9: 111.7
- C2-C3-C4: 121.1
- C2-C3-C8: 122.9
- C4-C3-C8: 116.1
- C3-C4-C5: 120.0
- C4-C5-N6: 123.9
- C5-N6-C7: 116.1
- N6-C7-C8: 124.1
- C7-C8-C3: 119.8
- C2-C9-C10: 110.0
- C2-C9-C14: 113.7
- C2-C9-C19: 109.6